**Reaction thermochemistry (calculated, isolated molecules, 298.15 K, from a machine-learned potential, ±3 kJ/mol)**

| reaction | type | ΔH (kJ/mol) | ΔG (kJ/mol) |
| --- | --- | --- | --- |
| CCCSCOC(C)=O + ClCl (chlorine) → CCCSC(Cl)OC(C)=O + Cl (hydrogen chloride) | chlorination of a saturated carbon | -111 | -110 |
| CCCSCOC(C)=O + C (methane) → CC (ethane) + CCSCOC(C)=O | exchange of groups with methane | 17 | 12 |
| C=C(C)C(=O)O + C=CC=C (1,3-butadiene) → CC1(C(=O)O)CC=CCC1 | Diels-Alder reaction with 1,3-butadiene | -158 | -95 |
| C=C(C)C(=O)O + Br (hydrogen bromide) → CC(CBr)C(=O)O | addition of hydrogen bromide to the C=C bond | -57 | -13 |
| OCC1NCCCS1 + ClCl (chlorine) → OCC1(Cl)NCCCS1 + Cl (hydrogen chloride) | chlorination of a saturated carbon | -141 | -137 |
| OCC1NCCCS1 + ClCl (chlorine) → OCC1NCC(Cl)CS1 + Cl (hydrogen chloride) | chlorination of a saturated carbon | -126 | -123 |
| CNc1cncs1 + ClCl (chlorine) → CNc1scnc1Cl + Cl (hydrogen chloride) | chlorination of the aromatic ring | -121 | -120 |
| CNc1cncs1 + ClCl (chlorine) → ClCNc1cncs1 + Cl (hydrogen chloride) | chlorination of a saturated carbon | -130 | -128 |
| OCOc1nn[nH]n1 + ClCl (chlorine) → OC(Cl)Oc1nn[nH]n1 + Cl (hydrogen chloride) | chlorination of a saturated carbon | -127 | -124 |
| C=CCC#CCC1CC1 + Cl (hydrogen chloride) → ClCCCC#CCC1CC1 | addition of hydrogen chloride to the C=C bond | -66 | -21 |
| C=CCC#CCC1CC1 + ClCl (chlorine) → C=CCC#CCC1(Cl)CC1 + Cl (hydrogen chloride) | chlorination of a saturated carbon | -125 | -123 |
| CSN1CCC(CN)C1 + ClCl (chlorine) → CSN1CC(CN)CC1Cl + Cl (hydrogen chloride) | chlorination of a saturated carbon | -153 | -151 |
| CSN1CCC(CN)C1 + C (methane) → CN (methylamine) + CSN1CCC(C)C1 | exchange of groups with methane | 20 | 10 |
| C=CCCCOC=O + Cl (hydrogen chloride) → CC(Cl)CCCOC=O | addition of hydrogen chloride to the C=C bond | -73 | -28 |
| C=CCCCOC=O + ClCl (chlorine) → C=CCC(Cl)COC=O + Cl (hydrogen chloride) | chlorination of a saturated carbon | -123 | -121 |